# Bond lengths and angles (computed, isolated molecules, atoms numbered as in the SMILES, hydrogens last)

## C=C(C)[C@@H](COC)C(=O)O

bond    length (Å)
C1=C2   1.333
C2-C3   1.499
C2-C4   1.517
C4-C5   1.519
C5-O6   1.406
O6-C7   1.409
C4-C8   1.511
C8=O9   1.205
C8-O10  1.346

angle      value (degrees)
C1-C2-C3   122.7
C1-C2-C4   120.2
C3-C2-C4   117.1
C2-C4-C5   112.8
C2-C4-C8   108.5
C5-C4-C8   109.0
C4-C5-O6   107.8
C5-O6-C7   111.4
C4-C8-O9   125.3
C4-C8-O10  112.1
O9-C8-O10  122.6

## C=C(C)C[C@@H](C(=O)O)C(F)(F)F

bond    length (Å)
C1=C2   1.334
C2-C3   1.500
C2-C4   1.505
C4-C5   1.533
C5-C6   1.517
C6=O7   1.200
C6-O8   1.343
C5-C9   1.516
C9-F10  1.339
C9-F11  1.331
C9-F12  1.338

angle       value (degrees)
C1-C2-C3    122.4
C1-C2-C4    120.9
C3-C2-C4    116.7
C2-C4-C5    111.4
C4-C5-C6    109.8
C4-C5-C9    111.3
C6-C5-C9    109.8
C5-C6-O7    124.7
C5-C6-O8    111.6
O7-C6-O8    123.7
C5-C9-F10   110.3
C5-C9-F11   112.8
C5-C9-F12   111.2
F10-C9-F11  107.4